Isomers, calculated (gas phase, 298.15 K, ±1 kJ/mol):

C6H15NOSi

isomer               ΔH relative to the lowest isomer listed (kJ/mol)
C[Si](C)(C)O/C=C/CN  0.8
C[Si](C)(C)O/C=C\CN  0.0

C12H12ClN5O

isomer                                     ΔH relative to the lowest isomer listed (kJ/mol)
C#C[C@@H](Cc1cnnc(CN)n1)[C@@H](Cl)c1ncco1  0.0
C#C[C@@H](Cc1cnnc(CN)n1)[C@H](Cl)c1ncco1   1.2

C9H17FN2O2

isomer                                 ΔH relative to the lowest isomer listed (kJ/mol)
C[C@@]1(/C=C/NO)CCC[C@@H](NO)[C@@H]1F  13.9
C[C@@]1(/C=C\NO)CCC[C@@H](NO)[C@@H]1F  5.7
C[C@@]1(/C=C/NO)CCC[C@H](NO)[C@H]1F    0.0
C[C@@]1(/C=C/NO)CCC[C@@H](NO)[C@H]1F   18.2